Calculated electron affinities of radicals (isolated molecules, 298.15 K, ±1.9 kJ/mol):

radical: anion, electron affinity (kJ/mol)
[C]#Cc1cc(O)[nH]n1: [C-]#Cc1cc(O)[nH]n1, 295.2
C#Cc1cc([O])[nH]n1: C#Cc1cc([O-])[nH]n1, 240.3
C#CC1=N[N]C(O)=C1: C#Cc1cc(O)[n-]n1, 279.5